Geometry (computed, isolated molecules, Å, at the energy minimum)

**CN(c1cncnc1N(N)[C@H](N)F)C1CNCNC1, C10H19FN8**

38
CN(c1cncnc1N(N)[C@H](N)F)C1CNCNC1 C10H19FN8
N 0.138 1.507 2.127
H -1.192 -1.701 -1.390
N 1.425 0.953 1.780
H 1.503 -0.297 -1.588
H -0.933 -0.796 2.254
H -3.063 3.730 0.174
C 0.581 -2.721 -0.765
C -0.814 -1.455 1.397
N -0.321 -0.667 0.262
C -0.795 1.606 1.119
N 0.694 -1.387 -3.240
F 0.978 2.193 4.083
H 0.040 -3.404 -0.115
H -0.098 -2.228 1.664
C -2.026 0.817 -0.750
C -0.208 -1.422 -0.988
H 1.226 0.235 1.084
H 1.885 3.342 1.896
H 0.023 -3.781 -2.404
N 1.112 3.732 2.421
C -1.034 0.566 0.181
H 1.672 -3.107 -3.895
N -1.531 2.723 1.093
H 1.731 0.464 2.614
C 1.516 -2.560 -2.968
H 2.497 -2.284 -2.555
N 0.882 -3.427 -2.003
H 0.534 4.283 1.803
H -2.256 0.081 -1.509
H 1.527 -2.471 -0.273
H -0.006 0.318 -2.275
H -0.644 3.051 3.261
N -2.757 1.942 -0.790
H 1.107 -0.827 -3.975
C -2.476 2.821 0.159
C 0.331 2.685 2.967
C 0.538 -0.592 -2.032
H -1.782 -1.921 1.176

Rotational constants (GHz): 0.633, 0.230, 0.197

**O[C@H]([C@H]1CNC[C@H]2NCCC[C@@H]12)[C@H]1CCCCc2[nH]ncc21, C17H28N4O**

50
O[C@H]([C@H]1CNC[C@H]2NCCC[C@@H]12)[C@H]1CCCCc2[nH]ncc21 C17H28N4O
C 0.184 0.929 3.247
C -1.509 -0.575 4.320
H 0.526 -0.259 4.960
O -0.319 -1.343 0.948
C 0.987 -1.221 -4.626
H -3.114 0.980 2.607
C -0.018 -0.058 -2.152
C -0.880 -0.235 0.245
H 1.983 -1.576 -4.355
H -0.692 -2.072 -1.735
H -0.085 1.504 -0.712
C 0.988 0.667 -3.061
H -1.726 -0.593 -0.359
H 1.712 0.688 0.767
H 0.111 0.587 -4.891
H 0.727 1.731 -3.062
H -1.055 -1.683 -4.139
C 0.164 2.675 1.899
N 1.075 1.879 3.617
C -2.350 -0.959 3.104
H 2.365 1.997 -1.060
C -1.473 0.743 1.269
C -0.055 -1.957 -3.791
H 1.688 1.856 4.411
H 0.856 -1.436 -5.686
C 1.598 0.303 -0.244
N 1.087 2.958 2.812
N 2.532 1.000 -1.121
H -1.925 1.526 0.651
C 0.138 0.430 -0.702
C -2.632 0.149 2.084
H 1.051 -1.939 -1.952
N 0.954 0.230 -4.458
H 2.767 -0.465 -2.560
C -0.030 -0.324 4.022
H -1.889 -1.811 2.606
H 0.062 -1.941 0.302
H -3.322 -1.296 3.472
H 0.051 -3.036 -3.923
C 0.087 -1.576 -2.320
H -1.933 0.311 4.800
H -1.574 -1.389 5.045
H -1.024 0.224 -2.491
H -3.367 -0.237 1.372
H 3.073 1.163 -3.132
H -0.046 3.388 1.118
C -0.435 1.415 2.112
H 1.903 -0.746 -0.216
C 2.410 0.567 -2.507
H 0.373 -1.170 3.462

Rotational constants (GHz): 0.563, 0.178, 0.152

**O[C@H]([C@H]1CNC[C@H]2NCCC[C@@H]12)[C@@H]1CCCCc2[nH]ncc21, C17H28N4O**

50
O[C@H]([C@H]1CNC[C@H]2NCCC[C@@H]12)[C@@H]1CCCCc2[nH]ncc21 C17H28N4O
H -1.995 -1.600 -2.339
H -0.783 -1.772 1.186
C -1.608 0.256 -0.348
H 3.799 -0.841 3.664
C -1.508 -0.680 -2.679
H 0.703 -3.313 2.108
H 3.495 -0.890 1.940
H 1.731 1.345 -3.514
H -0.551 1.860 0.595
C -0.054 -1.331 1.871
C 1.117 -2.312 1.974
N -3.481 0.676 -1.960
N -0.711 -1.040 -3.853
O -1.831 1.088 1.919
H 1.767 -0.268 -2.812
H -2.204 1.201 -3.497
N 2.595 1.446 3.857
C -0.896 0.860 0.867
H 1.594 -1.996 4.052
C 0.241 1.003 -1.981
C 1.100 0.532 -3.150
N 1.755 2.495 3.819
H -2.110 -0.664 -0.017
C -0.675 -0.129 -1.506
H -2.101 0.234 2.265
C 2.240 0.438 3.026
C 0.832 2.134 2.932
H -0.026 -0.950 -1.173
C 2.123 -2.071 3.098
H 0.008 2.795 2.725
C -2.714 1.199 -0.837
H -3.230 -0.174 -3.852
C 0.220 0.005 -4.277
H 1.649 -2.327 1.017
H -0.182 -1.877 -3.643
C 0.321 0.068 1.365
C -2.625 0.287 -3.073
H 0.977 -0.074 0.499
C 1.084 0.851 2.395
H -3.394 1.420 -0.018
H -0.358 0.830 -4.699
H 3.386 1.476 4.473
C 3.004 -0.836 2.916
H -0.352 1.864 -2.296
H -4.017 -0.127 -1.653
H -2.273 2.150 -1.148
H 2.773 -2.946 3.163
H 0.826 -0.399 -5.087
H -0.537 -1.248 2.849
H 0.877 1.350 -1.164

Rotational constants (GHz): 0.492, 0.167, 0.154